# Computed conformers (isolated molecules, atoms numbered as in the SMILES, hydrogens last, ±0.4 kJ/mol)

## C[Si](C)(C)C=C=CCc1ccccc1

{"conformer": "1", "shape": "C1-Si2-C5-C6 125°; C6-C7-C8-C9 -10°; C7-C8-C9-C10 82°", "delta_e_kj_per_mol": 0.00}
{"conformer": "2", "shape": "C1-Si2-C5-C6 -131°; C6-C7-C8-C9 71°; C7-C8-C9-C10 -93°", "delta_e_kj_per_mol": 4.42}
{"conformer": "3", "shape": "C1-Si2-C5-C6 103°; C6-C7-C8-C9 103°; C7-C8-C9-C10 93°", "delta_e_kj_per_mol": 4.44}
{"conformer": "4", "shape": "C1-Si2-C5-C6 104°; C6-C7-C8-C9 94°; C7-C8-C9-C10 86°", "delta_e_kj_per_mol": 4.84}
{"conformer": "5", "shape": "C1-Si2-C5-C6 -142°; C6-C7-C8-C9 -119°; C7-C8-C9-C10 -91°", "delta_e_kj_per_mol": 5.05}

## CC(=O)Nc1cc(O)ccn1

{"conformer": "1", "shape": "C1-C2-N4-C5 179°; C2-N4-C5-C6 1°; C6-C7-O8-H17 0°", "delta_e_kj_per_mol": 0.00}
{"conformer": "2", "shape": "C1-C2-N4-C5 178°; C2-N4-C5-C6 0°; C6-C7-O8-H17 180°", "delta_e_kj_per_mol": 4.63}
{"conformer": "3", "shape": "C1-C2-N4-C5 0°; C2-N4-C5-C6 -179°; C6-C7-O8-H17 180°", "delta_e_kj_per_mol": 19.52}
{"conformer": "4", "shape": "C1-C2-N4-C5 0°; C2-N4-C5-C6 180°; C6-C7-O8-H17 0°", "delta_e_kj_per_mol": 20.19}
{"conformer": "5", "shape": "C1-C2-N4-C5 0°; C2-N4-C5-C6 -1°; C6-C7-O8-H17 -180°", "delta_e_kj_per_mol": 23.14}

## CC(=O)[C@@H]1CCC[C@@H](C(N)=O)O1

{"conformer": "1", "shape": "C1-C2-C4-C5 164°; C7-C8-C9-N10 120°; C8-C9-N10-H24 -179°; C2 on C4 axial; C9 on C8 equatorial", "delta_e_kj_per_mol": 0.00}
{"conformer": "2", "shape": "C1-C2-C4-C5 -54°; C7-C8-C9-N10 129°; C8-C9-N10-H24 3°; C2 on C4 axial; C9 on C8 equatorial", "delta_e_kj_per_mol": 4.65}
{"conformer": "3", "shape": "C1-C2-C4-C5 -76°; C7-C8-C9-N10 125°; C8-C9-N10-H24 177°; C2 on C4 axial; C9 on C8 equatorial", "delta_e_kj_per_mol": 7.34}
{"conformer": "4", "shape": "C1-C2-C4-C5 154°; C7-C8-C9-N10 -58°; C8-C9-N10-H24 -12°; C2 on C4 equatorial; C9 on C8 axial", "delta_e_kj_per_mol": 15.17}
{"conformer": "5", "shape": "C1-C2-C4-C5 151°; C7-C8-C9-N10 127°; C8-C9-N10-H24 -7°", "delta_e_kj_per_mol": 18.21}

## CC(=O)[C@@H]1CCC[C@H](C(N)=O)O1

{"conformer": "1", "shape": "C1-C2-C4-C5 108°; C7-C8-C9-N10 -118°; C8-C9-N10-H24 -178°; C2 on C4 equatorial; C9 on C8 equatorial", "delta_e_kj_per_mol": 0.00}
{"conformer": "2", "shape": "C1-C2-C4-C5 -59°; C7-C8-C9-N10 -122°; C8-C9-N10-H24 -1°; C2 on C4 equatorial; C9 on C8 equatorial", "delta_e_kj_per_mol": 5.20}
{"conformer": "3", "shape": "C1-C2-C4-C5 97°; C7-C8-C9-N10 -124°; C8-C9-N10-H24 -176°", "delta_e_kj_per_mol": 21.74}
{"conformer": "4", "shape": "C1-C2-C4-C5 155°; C7-C8-C9-N10 -120°; C8-C9-N10-H24 -1°", "delta_e_kj_per_mol": 22.48}

## COC[C@@H](O)[C@@H](O)c1ccc(C(F)(F)F)cc1

{"conformer": "1", "shape": "C1-O2-C3-C4 -176°; O2-C3-C4-O5 53°; C3-C4-O5-H24 -40°; C3-C4-C6-O7 -64°; C4-C6-O7-H26 -47°; hydrogen bond O5-H···O2 2.14 Å; hydrogen bond O7-H···O5 2.20 Å", "delta_e_kj_per_mol": 0.00}
{"conformer": "2", "shape": "C1-O2-C3-C4 180°; O2-C3-C4-O5 -71°; C3-C4-O5-H24 86°; C3-C4-C6-O7 -72°; C4-C6-O7-H26 51°; hydrogen bond O5-H···O7 2.23 Å; hydrogen bond O7-H···O2 1.89 Å", "delta_e_kj_per_mol": 1.68}
{"conformer": "3", "shape": "C1-O2-C3-C4 179°; O2-C3-C4-O5 -71°; C3-C4-O5-H24 86°; C3-C4-C6-O7 -72°; C4-C6-O7-H26 51°; hydrogen bond O5-H···O7 2.23 Å; hydrogen bond O7-H···O2 1.89 Å", "delta_e_kj_per_mol": 1.84}
{"conformer": "4", "shape": "C1-O2-C3-C4 79°; O2-C3-C4-O5 47°; C3-C4-O5-H24 -30°; C3-C4-C6-O7 -64°; C4-C6-O7-H26 -46°; hydrogen bond O5-H···O2 2.11 Å; hydrogen bond O7-H···O5 2.19 Å", "delta_e_kj_per_mol": 4.78}
{"conformer": "5", "shape": "C1-O2-C3-C4 177°; O2-C3-C4-O5 -178°; C3-C4-O5-H24 176°; C3-C4-C6-O7 -173°; C4-C6-O7-H26 176°", "delta_e_kj_per_mol": 8.11}

## COC[C@@H](O)[C@H](O)c1ccc(C(F)(F)F)cc1

{"conformer": "1", "shape": "C1-O2-C3-C4 175°; O2-C3-C4-O5 -58°; C3-C4-O5-H24 42°; C3-C4-C6-O7 -177°; C4-C6-O7-H26 42°; hydrogen bond O5-H···O2 2.24 Å; hydrogen bond O7-H···O5 2.16 Å", "delta_e_kj_per_mol": 0.00}
{"conformer": "2", "shape": "C1-O2-C3-C4 -178°; O2-C3-C4-O5 55°; C3-C4-O5-H24 -47°; C3-C4-C6-O7 -176°; C4-C6-O7-H26 44°; hydrogen bond O5-H···O2 2.21 Å; hydrogen bond O7-H···O5 2.16 Å", "delta_e_kj_per_mol": 2.55}
{"conformer": "3", "shape": "C1-O2-C3-C4 176°; O2-C3-C4-O5 -73°; C3-C4-O5-H24 87°; C3-C4-C6-O7 -75°; C4-C6-O7-H26 58°; hydrogen bond O5-H···O7 2.18 Å; hydrogen bond O7-H···O2 1.92 Å", "delta_e_kj_per_mol": 4.38}
{"conformer": "4", "shape": "C1-O2-C3-C4 -176°; O2-C3-C4-O5 54°; C3-C4-O5-H24 -42°; C3-C4-C6-O7 -68°; C4-C6-O7-H26 -40°; hydrogen bond O5-H···O2 2.17 Å; hydrogen bond O7-H···O5 2.11 Å", "delta_e_kj_per_mol": 6.58}
{"conformer": "5", "shape": "C1-O2-C3-C4 81°; O2-C3-C4-O5 51°; C3-C4-O5-H24 -36°; C3-C4-C6-O7 -173°; C4-C6-O7-H26 45°; hydrogen bond O5-H···O2 2.18 Å; hydrogen bond O7-H···O5 2.15 Å", "delta_e_kj_per_mol": 7.25}